Calculated enthalpies of isomers (isolated molecules, 298.15 K)

C6H6N2O4 (±0.9 kJ/mol)

isomer: enthalpy above the lowest of these (kJ/mol)
- COC(=O)/C=N\OC(=O)CC#N: 6
- COC(=O)/C=N/OC(=O)CC#N: 0

C9H11BBrN5O4S (±1.3 kJ/mol)

- C#Cn1nnc(S[C@@]2(B(O)OC(N)=O)CCO[C@H](Br)C2)n1: 5
- C#Cn1nnc(S[C@@]2(B(O)OC(N)=O)CCO[C@@H](Br)C2)n1: 0

C5H7NO4S (±0.9 kJ/mol)

- CS[C@@H](O)/C=C\C(=O)[N+](=O)[O-]: 12
- CS[C@@H](O)/C=C/C(=O)[N+](=O)[O-]: 0

C14H10ClNO2 (±3 kJ/mol)

- O=[N+]([O-])/C=C/c1cccc(-c2ccc(Cl)cc2)c1: 258
- O=[N+]([O-])c1cccc(/C=C/c2ccc(Cl)cc2)c1: 255
- O=C(CC(=O)c1ccc(Cl)cc1)c1ccncc1: 0

C6H12O3 (±0.8 kJ/mol)

- CO[C@@H]1C[C@@H](CO)CO1: 6
- CO[C@@H]1C[C@H](CO)CO1: 0

C14H27N5OS (±1.3 kJ/mol)

- CN(C)[C@@H]1CC[C@@H](SC[C@H](O)c2c[nH]nn2)C[C@@H]1N(C)C: 7
- CN(C)[C@@H]1CC[C@H](SC[C@H](O)c2c[nH]nn2)C[C@@H]1N(C)C: 5
- CN(C)[C@@H]1CC[C@@H](SC[C@@H](O)c2c[nH]nn2)C[C@@H]1N(C)C: 5
- CN(C)[C@@H]1CC[C@@H](SC[C@@H](O)c2c[nH]nn2)C[C@H]1N(C)C: 0

C9H12FN3OS (±1 kJ/mol)

- O=C(Cc1nnc[nH]1)[C@@H]1C[C@H](F)CCS1: 4
- O=C(Cc1nnc[nH]1)[C@@H]1C[C@@H](F)CCS1: 0

C11H20ClNO2 (±1 kJ/mol)

- CCO[C@@H]1C[C@@H](NC(C)=O)CCC[C@@H]1Cl: 5
- CCO[C@@H]1C[C@H](NC(C)=O)CCC[C@@H]1Cl: 3
- CCO[C@@H]1C[C@@H](NC(C)=O)CCC[C@H]1Cl: 2
- CCO[C@@H]1C[C@H](NC(C)=O)CCC[C@H]1Cl: 0